Calculated enthalpies of isomers (isolated molecules, 298.15 K):

**C11H12O3 (±0.2 kcal/mol)**

isomer	enthalpy above the lowest of these (kcal/mol)
COC(=O)C/C=C/c1cccc(O)c1	0.0
COC(=O)C/C=C\c1cccc(O)c1	0.4

**C16H30O (±0.7 kcal/mol)**

isomer	enthalpy above the lowest of these (kcal/mol)
CC(C)(C)C[C@H]1CC[C@@H]2CCCCCO[C@H]2C1	0.0
O[C@H](C1CCCCCCC1)C1CCCCCC1	5.6

**C11H13F3 (±0.6 kcal/mol)**

isomer	enthalpy above the lowest of these (kcal/mol)
CC(C)c1cccc(CC(F)(F)F)c1	0.0
CCc1cccc(CCC(F)(F)F)c1	0.2
CC(C)(C)c1cccc(C(F)(F)F)c1	2.5
CC(C)(C)c1ccc(C(F)(F)F)cc1	2.5
Cc1c(C(C)C)cccc1C(F)(F)F	4.1
CCCCc1cccc(C(F)(F)F)c1	4.5
Cc1cccc(C(C)C)c1C(F)(F)F	7.1
CC(C)(C)c1ccccc1C(F)(F)F	12.2

**C11H9BrN2O (±0.7 kcal/mol)**

isomer	enthalpy above the lowest of these (kcal/mol)
CC(=O)Nc1ccc2ccc(Br)cc2n1	0.0
CC(=O)Nc1ccc2ccc(Br)nc2c1	4.9

**C4H9BClNO3 (±0.2 kcal/mol)**

isomer	enthalpy above the lowest of these (kcal/mol)
CO/C(CB(O)O)=N/CCl	0.0
CO/C(CB(O)O)=N\CCl	1.3

**C12H16N2O (±0.2 kcal/mol)**

isomer	enthalpy above the lowest of these (kcal/mol)
CC(=O)N[C@H]1CC[C@@H](c2ccncc2)C1	0.0
CC(=O)N[C@H]1CC[C@H](c2ccncc2)C1	0.4

**C12H10FNO2S3 (±0.3 kcal/mol)**

isomer	enthalpy above the lowest of these (kcal/mol)
O=S(=O)(c1ccns1)[C@H]1Cc2ccccc2[C@H](F)S1	0.0
O=S(=O)(c1ccns1)[C@H]1Cc2ccccc2[C@@H](F)S1	1.7

**C17H30F2O3Si (±0.3 kcal/mol)**

isomer	enthalpy above the lowest of these (kcal/mol)
C[Si](C)(C)[C@H]1CC[C@H]1OC(=O)[C@H]1CCC[C@H](C(F)F)[C@H]1CCO	0.0
C[Si](C)(C)[C@H]1CC[C@H]1OC(=O)[C@H]1CCC[C@H](C(F)F)[C@@H]1CCO	0.5
C[Si](C)(C)[C@H]1CC[C@@H]1OC(=O)[C@H]1CCC[C@H](C(F)F)[C@@H]1CCO	0.9
C[Si](C)(C)[C@H]1CC[C@H]1OC(=O)[C@@H]1CCC[C@@H](C(F)F)[C@H]1CCO	2.4